Reaction enthalpies from bond strengths (calculated, gas phase, 298.15 K, bond dissociation enthalpies in kcal/mol, machine-learned potential, ±0.5 kcal/mol)

Cn1nnc(C(F)F)n1 + hydrogen ([H][H]) -> Cn1ncnn1 + FCF: ΔH -7.1 kcal/mol
  broken: C-C in Cn1nnc(C(F)F)n1 111.7, H-H in hydrogen ([H][H]) 104.1
  formed: C-H in Cn1ncnn1 121.3, C-H in FCF 101.6